**Geometry, computed (gas phase, Å, at the energy minimum)**

29
C10H15NO2Si
C -1.006 -2.797 1.366
H -2.421 -1.789 -1.367
C 0.010 2.109 -1.536
C 0.119 1.963 -3.022
H -0.162 -3.121 1.975
H 1.198 -1.463 -1.709
H -0.232 0.977 -3.321
H -1.428 -3.669 0.865
N 0.302 -0.183 2.431
C 1.276 2.006 2.583
C -1.945 -0.942 -0.870
H 1.688 -2.593 -0.445
H -0.470 2.734 -3.504
O -0.603 2.952 -0.947
H 1.664 2.794 3.213
C 0.836 -2.221 -1.015
C 1.243 2.148 1.205
H 1.162 2.045 -3.320
O 0.724 1.121 -0.920
C 0.725 1.094 0.473
C 0.253 -0.064 1.087
C 0.799 0.827 3.144
Si -0.471 -1.524 0.122
H -1.757 -2.388 2.042
H 0.815 0.687 4.218
H -1.665 -0.222 -1.640
H -2.688 -0.472 -0.226
H 0.435 -3.053 -1.597
H 1.598 3.042 0.714

Structure: CC(=O)Oc1cccnc1[Si](C)(C)C

29
C12H14N2O
C -2.914 3.096 0.331
C 1.365 -0.800 -1.318
C 0.895 -3.428 -0.592
H 2.248 -1.603 -3.097
H -0.605 1.688 3.492
H 0.237 -0.804 2.816
H -0.011 1.549 -0.637
C 1.519 -3.160 -1.813
N 0.042 1.285 0.330
H -3.544 3.253 -0.540
O -1.651 3.654 0.032
H 1.453 -5.064 -2.507
C 0.082 0.028 2.152
C 1.750 -1.830 -2.164
H -1.150 3.937 2.029
C 0.502 -2.394 0.242
C 0.303 0.017 0.790
C -0.349 1.335 2.507
H 0.133 4.101 0.819
H -2.841 2.026 0.541
C 0.728 -1.058 -0.102
H -0.006 -2.623 1.169
H -3.363 3.592 1.197
N 1.959 -4.204 -2.632
H 0.708 -4.454 -0.302
H 1.590 0.220 -1.605
H 2.027 -3.962 -3.607
C -0.737 3.511 1.108
C -0.369 2.091 1.360

Structure: COCc1ccc(-c2ccc(N)cc2)[nH]1

29
C15H12O2
H 3.913 0.886 2.353
H 0.051 -2.138 -0.856
C -3.954 -2.129 -0.616
C 1.626 0.070 -2.891
C 0.647 0.938 2.033
C -0.153 -0.008 -0.731
H -2.850 -0.669 1.313
H -4.490 -2.188 0.322
O 0.851 1.707 3.140
C -2.814 -1.431 -0.716
H 1.616 -2.074 -2.767
H -4.370 -2.652 -1.464
C 1.232 -1.151 -2.355
O -1.645 1.073 2.437
H 1.431 2.205 -2.765
C 0.251 1.214 -1.276
C -0.763 0.703 1.683
H -2.293 -1.386 -1.664
C 1.850 0.495 1.552
C 1.131 1.253 -2.350
C 2.181 1.750 3.351
H -0.126 2.136 -0.853
H 2.502 2.334 4.194
H 2.001 -0.129 0.690
C -2.256 -0.705 0.406
H 2.315 0.101 -3.724
C 2.849 1.024 2.417
C 0.347 -1.189 -1.284
C -1.082 -0.039 0.420

Structure: C=C/C=C(/C(=O)c1ccco1)c1ccccc1

26
C6H9N7O4
C -1.025 -3.904 -0.337
H -0.419 3.816 1.332
H -0.031 -4.176 0.030
O 0.356 1.888 -2.715
N -0.378 0.371 -1.167
N -1.120 -1.118 0.117
H 1.149 4.724 5.241
C 1.124 3.348 2.633
H -0.748 -4.378 -2.908
C 0.038 1.641 -1.605
O 1.552 4.090 4.644
C 0.791 2.419 0.457
H 1.997 2.716 2.722
O 1.727 1.673 0.453
N 0.709 4.150 3.527
N -0.953 -2.948 -1.428
H -0.513 -2.707 -3.450
C -0.321 -3.412 -2.648
H -1.599 -3.483 0.481
C -0.768 -1.644 -1.110
N 0.413 3.263 1.446
N -0.284 -0.729 -1.933
O -0.068 2.578 -0.610
H -1.524 -4.801 -0.698
H 0.761 -3.520 -2.529
N -0.865 0.142 0.056

Structure: CN(C)c1nnn(C(=O)OC(=O)N/C=N/O)n1

25
C8H12O4S
H -2.027 -4.140 -1.857
H 1.542 -0.336 -1.648
H 1.285 4.096 2.975
H -1.748 -0.362 -0.739
H 0.334 -1.557 1.174
O -0.939 -3.518 0.789
H 0.688 0.527 2.744
S -1.897 -2.703 0.008
C 1.205 2.462 2.081
H 1.587 0.492 0.376
C -1.214 -1.071 -0.120
H -0.593 -3.072 -1.944
O 0.670 3.353 2.936
H -0.684 1.457 2.152
C -1.657 -3.127 -1.724
H -2.222 -2.434 -2.345
C 0.334 1.416 -1.614
O 2.248 2.646 1.512
H 1.362 0.618 -3.225
O -0.072 1.487 -0.318
C 1.125 0.505 -2.179
C 0.362 1.220 1.967
H -0.087 2.237 -2.176
C 0.520 0.579 0.600
C -0.122 -0.775 0.574

Structure: C=CO[C@H](/C=C/[S@@](C)=O)CC(=O)O

25
C8H12O4S
H -0.564 2.852 1.169
H 1.084 -2.720 0.359
O 2.023 0.718 -0.136
H 0.739 2.713 -1.659
C 1.368 3.166 -0.896
O -1.029 -1.422 1.641
C -1.142 -1.057 -0.731
H 0.580 -0.714 0.565
C -0.895 0.786 0.944
C -0.459 -2.641 1.832
H -0.957 -3.153 2.642
C 0.560 -3.194 1.174
H 2.368 3.355 -1.278
H 0.886 -4.173 1.482
C -0.154 1.892 0.876
H -0.781 -2.057 -0.980
C -0.501 -0.616 0.589
S 1.565 2.009 0.464
H 0.931 0.199 -1.412
H -1.923 0.890 1.276
H -2.218 -1.122 -0.588
H 0.935 4.087 -0.511
C -0.921 -0.171 -1.942
O 0.312 0.304 -2.165
O -1.809 0.068 -2.717

Structure: C=CO[C@H](/C=C\[S@](C)=O)CC(=O)O